Bond lengths and angles, computed (isolated molecules, atoms numbered as in the SMILES, hydrogens last):

**C1CC[C@H]2C[C@H]3NCCC[C@@H]3[C@H]2SC1**

bond: length (Å)
C1-C2: 1.525
C2-C3: 1.533
C3-C4: 1.522
C4-C5: 1.540
C5-C6: 1.515
C6-N7: 1.450
N7-C8: 1.465
C8-C9: 1.525
C9-C10: 1.531
C10-C11: 1.516
C11-C12: 1.533
C12-S13: 1.805
S13-C14: 1.807
C14-C1: 1.521
C12-C4: 1.567
C11-C6: 1.520
C1-H15: 1.094
C1-H16: 1.092
C2-H17: 1.092
C2-H18: 1.095
C3-H19: 1.092
C3-H20: 1.093
C4-H21: 1.095
C5-H22: 1.093
C5-H23: 1.091
C6-H24: 1.107
N7-H25: 1.012
C8-H26: 1.090
C8-H27: 1.102
C9-H28: 1.092
C9-H29: 1.091
C10-H30: 1.095
C10-H31: 1.091
C11-H32: 1.097
C12-H33: 1.093
C14-H34: 1.093
C14-H35: 1.090

angle: value (degrees)
C2-C1-C14: 115.5
C1-C2-C3: 115.7
C2-C3-C4: 115.1
C3-C4-C5: 112.9
C3-C4-C12: 117.8
C5-C4-C12: 104.8
C4-C5-C6: 102.5
C5-C6-N7: 117.5
C5-C6-C11: 101.9
N7-C6-C11: 109.4
C6-N7-C8: 109.6
N7-C8-C9: 110.5
C8-C9-C10: 111.6
C9-C10-C11: 108.0

**C1CC[C@H]2C[C@H]3OC[C@@H]3C[C@@H]2C1**

bond: length (Å)
C1-C2: 1.524
C2-C3: 1.524
C3-C4: 1.527
C4-C5: 1.547
C5-C6: 1.498
C6-O7: 1.451
O7-C8: 1.462
C8-C9: 1.533
C9-C10: 1.506
C10-C11: 1.544
C11-C12: 1.526
C12-C1: 1.524
C11-C4: 1.550
C9-C6: 1.508
C1-H13: 1.094
C1-H14: 1.091
C2-H15: 1.091
C2-H16: 1.094
C3-H17: 1.095
C3-H18: 1.092
C4-H19: 1.099
C5-H20: 1.091
C5-H21: 1.093
C6-H22: 1.100
C8-H23: 1.093
C8-H24: 1.087
C9-H25: 1.093
C10-H26: 1.094
C10-H27: 1.092
C11-H28: 1.099
C12-H29: 1.092
C12-H30: 1.095

angle: value (degrees)
C2-C1-C12: 110.9
C1-C2-C3: 111.0
C2-C3-C4: 112.2
C3-C4-C5: 110.8
C3-C4-C11: 109.7
C5-C4-C11: 114.7
C4-C5-C6: 103.7
C5-C6-O7: 126.1
C5-C6-C9: 112.5
O7-C6-C9: 90.3
C6-O7-C8: 87.6
O7-C8-C9: 88.9
C8-C9-C10: 135.0
C8-C9-C6: 83.0

**C1CC[C@@H]2C[C@H]3CO[C@H]3C[C@@H]2C1**

bond: length (Å)
C1-C2: 1.538
C2-C3: 1.523
C3-C4: 1.531
C4-C5: 1.526
C5-C6: 1.520
C6-C7: 1.533
C7-O8: 1.444
O8-C9: 1.450
C9-C10: 1.506
C10-C11: 1.532
C11-C12: 1.526
C12-C1: 1.531
C11-C4: 1.555
C9-C6: 1.539
C1-H13: 1.091
C1-H14: 1.091
C2-H15: 1.093
C2-H16: 1.090
C3-H17: 1.095
C3-H18: 1.092
C4-H19: 1.093
C5-H20: 1.095
C5-H21: 1.094
C6-H22: 1.088
C7-H23: 1.091
C7-H24: 1.092
C9-H25: 1.093
C10-H26: 1.096
C10-H27: 1.092
C11-H28: 1.093
C12-H29: 1.092
C12-H30: 1.094

angle: value (degrees)
C2-C1-C12: 111.5
C1-C2-C3: 110.5
C2-C3-C4: 110.4
C3-C4-C5: 111.0
C3-C4-C11: 111.5
C5-C4-C11: 112.5
C4-C5-C6: 112.6
C5-C6-C7: 115.7
C5-C6-C9: 112.2
C7-C6-C9: 84.3
C6-C7-O8: 91.6
C7-O8-C9: 90.8
O8-C9-C10: 113.9
O8-C9-C6: 91.1

**C1CC[C@H]2C[C@H]3SCNC[C@H]3C[C@@H]2C1**

bond: length (Å)
C1-C2: 1.525
C2-C3: 1.525
C3-C4: 1.525
C4-C5: 1.526
C5-C6: 1.524
C6-S7: 1.828
S7-C8: 1.833
C8-N9: 1.436
N9-C10: 1.465
C10-C11: 1.539
C11-C12: 1.532
C12-C13: 1.527
C13-C14: 1.525
C14-C1: 1.525
C13-C4: 1.530
C11-C6: 1.529
C1-H15: 1.091
C1-H16: 1.094
C2-H17: 1.091
C2-H18: 1.094
C3-H19: 1.096
C3-H20: 1.092
C4-H21: 1.100
C5-H22: 1.092
C5-H23: 1.095
C6-H24: 1.093
C8-H25: 1.089
C8-H26: 1.088
N9-H27: 1.011
C10-H28: 1.089
C10-H29: 1.093
C11-H30: 1.093
C12-H31: 1.095
C12-H32: 1.094
C13-H33: 1.098
C14-H34: 1.092
C14-H35: 1.095

angle: value (degrees)
C2-C1-C14: 111.1
C1-C2-C3: 111.1
C2-C3-C4: 111.5
C3-C4-C5: 112.3
C3-C4-C13: 110.6
C5-C4-C13: 110.8
C4-C5-C6: 110.3
C5-C6-S7: 113.2
C5-C6-C11: 111.7
S7-C6-C11: 111.9
C6-S7-C8: 99.0
S7-C8-N9: 113.7
C8-N9-C10: 112.7
N9-C10-C11: 116.0